Computed enthalpies of isomers (isolated molecules, 298.15 K, ±0.2 kcal/mol)

C9H20N2O3S:

isomer                                  enthalpy above the lowest of these (kcal/mol)
CO[C@@H]1CCN[C@](N(C)C)(S(C)(=O)=O)C1   0.0
CO[C@@H]1CCN[C@@](N(C)C)(S(C)(=O)=O)C1  5.2

C8H12NOPS:

isomer                        enthalpy above the lowest of these (kcal/mol)
C[S@@](=O)C[P@@H]c1ccc(N)cc1  0.0
C[S@@](=O)C[P@H]c1ccc(N)cc1   0.5